Conformers (computed, gas phase, atoms numbered as in the SMILES, hydrogens last, machine-learned potential, ±0.1 kcal/mol)

**CC(=O)[C@@H]1C[C@H]1/C=C\C1CC1**

conformer: shape, energy above the lowest (kcal/mol)
1: C1-C2-C4-C5 -149°; C5-C6-C7-C8 -49°; C7-C8-C9-C10 -152°, 0.00
2: C1-C2-C4-C5 -153°; C5-C6-C7-C8 -157°; C7-C8-C9-C10 -51°, 0.05
3: C1-C2-C4-C5 -152°; C5-C6-C7-C8 -147°; C7-C8-C9-C10 122°, 0.19
4: C1-C2-C4-C5 -143°; C5-C6-C7-C8 124°; C7-C8-C9-C10 43°, 1.67

**CCc1cc(C)c(S(=O)(=O)c2cccnc2)cc1P(C)C**

1: C1-C2-C3-C4 -97°; C5-C7-S8-O9 43°; C7-S8-C11-C12 116°; C17-C18-P19-C20 57°, 0.00
2: C1-C2-C3-C4 97°; C5-C7-S8-O9 43°; C7-S8-C11-C12 115°; C17-C18-P19-C20 46°, 0.01
3: C1-C2-C3-C4 72°; C5-C7-S8-O9 177°; C7-S8-C11-C12 119°; C17-C18-P19-C20 -104°, 0.45
4: C1-C2-C3-C4 34°; C5-C7-S8-O9 44°; C7-S8-C11-C12 117°; C17-C18-P19-C20 107°, 0.88

**CO[C@@H]1OCC[C@H]1N[C@H](NO)N1CCCCC1**

1: C1-O2-C3-O4 -64°; C6-C7-N8-C9 -166°; C7-N8-C9-N10 -158°; N8-C9-N10-O11 56°; C9-N10-O11-H30 -43°; C9 on N12 equatorial; hydrogen bond O11-H···N8 2.13 Å, 0.00
2: C1-O2-C3-O4 -65°; C6-C7-N8-C9 173°; C7-N8-C9-N10 174°; N8-C9-N10-O11 -60°; C9-N10-O11-H30 127°; C9 on N12 equatorial, 1.28
3: C1-O2-C3-O4 -65°; C6-C7-N8-C9 55°; C7-N8-C9-N10 47°; N8-C9-N10-O11 60°; C9-N10-O11-H30 123°; C9 on N12 equatorial; hydrogen bond N10-H···O4 2.17 Å, 1.73
4: C1-O2-C3-O4 -67°; C6-C7-N8-C9 -70°; C7-N8-C9-N10 89°; N8-C9-N10-O11 143°; C9-N10-O11-H30 127°; C9 on N12 equatorial, 2.21
5: C1-O2-C3-O4 -155°; C6-C7-N8-C9 -180°; C7-N8-C9-N10 -118°; N8-C9-N10-O11 142°; C9-N10-O11-H30 127°; C9 on N12 equatorial, 3.85

**C#C[C@@H]1NCCCCC[C@H]1Cl**

1: differs in other angles, 0.00
2: differs in other angles, 0.66
3: differs in other angles, 2.54
4: differs in other angles, 3.11
5: differs in other angles, 3.48

**CN[C@@]1(C)CSCC[C@@H](CN)[C@]1(CO)CC[C@@H]1CN[C@H]2C[C@@H]12**

1: C1-N2-C3-C4 -61°; C8-C9-C10-N11 -60°; C9-C10-N11-H39 -68°; C9-C12-C13-O14 173°; C12-C13-O14-H43 -74°, 0.00
2: C1-N2-C3-C4 -51°; C8-C9-C10-N11 -60°; C9-C10-N11-H39 -68°; C9-C12-C13-O14 71°; C12-C13-O14-H43 38°; hydrogen bond O14-H···N2 1.79 Å, 0.46
3: C1-N2-C3-C4 9°; C8-C9-C10-N11 -59°; C9-C10-N11-H39 -63°; C9-C12-C13-O14 -55°; C12-C13-O14-H43 88°, 4.68
4: C1-N2-C3-C4 -52°; C8-C9-C10-N11 -67°; C9-C10-N11-H39 -173°; C9-C12-C13-O14 -155°; C12-C13-O14-H43 -169°, 4.97
5: C1-N2-C3-C4 -65°; C8-C9-C10-N11 -170°; C9-C10-N11-H39 177°; C9-C12-C13-O14 -157°; C12-C13-O14-H43 -148°, 5.62

**C/N=C(\CC(C)(C)C)OC(C)=O**

1: N2-C3-C4-C5 95°; C3-C4-C5-C6 61°; N2-C3-O9-C10 106°; C3-O9-C10-C11 -180°, 0.00
2: N2-C3-C4-C5 96°; C3-C4-C5-C6 -178°; N2-C3-O9-C10 106°; C3-O9-C10-C11 179°, 0.02
3: N2-C3-C4-C5 104°; C3-C4-C5-C6 -177°; N2-C3-O9-C10 105°; C3-O9-C10-C11 -179°, 0.63
4: N2-C3-C4-C5 97°; C3-C4-C5-C6 -61°; N2-C3-O9-C10 -23°; C3-O9-C10-C11 -40°, 2.41